Computed deprotonation enthalpies of C#Cc1cncc(O)n1 (isolated molecules, 298.15 K, from a machine-learned potential, ±0.5 kcal/mol)

ion formed,atom,deprotonation enthalpy (kcal/mol)
C#Cc1cncc([O-])n1,O,335.8
[C-]#Cc1cncc(O)n1,C,361.7